# Deprotonation enthalpies (computed, gas phase, 298.15 K, from a machine-learned potential, ±0.5 kcal/mol)

## C=CC1C(=O)NC(=O)C1OC

ion formed: atom, deprotonation enthalpy (kcal/mol)
C=CC1C(=O)[N-]C(=O)C1OC: N, 337.5
C=C[C-]1C(=O)NC(=O)C1OC: C, 339.1
C=CC1C(=O)NC(=O)[C-]1OC: C, 357.9

## C=CC1C(=O)NC(=O)C1S

C=CC1C(=O)[N-]C(=O)C1S: N, 333.1
C=CC1C(=O)NC(=O)C1[S-]: S, 336.4
C=C[C-]1C(=O)NC(=O)C1S: C, 336.9
C=CC1C(=O)NC(=O)[C-]1S: C, 346.1

## C=CC1CC(=O)NC1=O

C=CC1CC(=O)[N-]C1=O: N, 340.3
C=C[C-]1CC(=O)NC1=O: C, 342.5
C=CC1[CH-]C(=O)NC1=O: C, 356.8